Bond dissociation enthalpies of O=CCC(=O)Nc1cccc(C2CC2)c1 (calculated, isolated molecules, 298.15 K, machine-learned potential, ±0.03 eV)

bond: radicals formed; bond dissociation enthalpy (eV)
- C-C: [CH]=O + [CH2]C(=O)Nc1cccc(C2CC2)c1; 3.469
- C-C: [CH2]C=O + O=[C]Nc1cccc(C2CC2)c1; 3.486
- C-N: O=[C]CC=O + [NH]c1cccc(C2CC2)c1; 3.739
- C-H: O=C[CH]C(=O)Nc1cccc(C2CC2)c1 + [H]; 3.872
- C-H: O=[C]CC(=O)Nc1cccc(C2CC2)c1 + [H]; 3.917
- N-H: O=CCC(=O)[N]c1cccc(C2CC2)c1 + [H]; 4.244
- C-H: O=CCC(=O)Nc1cccc([C]2CC2)c1 + [H]; 4.249
- C-H: O=CCC(=O)Nc1cccc(C2[CH]C2)c1 + [H]; 4.692
- C-H: O=CCC(=O)Nc1c[c]cc(C2CC2)c1 + [H]; 4.875
- C-N: [NH]C(=O)CC=O + [c]1cccc(C2CC2)c1; 4.878
- C-C: O=CCC(=O)Nc1c[c]ccc1 + [CH]1CC1; 4.881
- C-H: O=CCC(=O)Nc1cc[c]c(C2CC2)c1 + [H]; 4.887
- C-H: O=CCC(=O)Nc1[c]c(C2CC2)ccc1 + [H]; 4.900
- C-H: O=CCC(=O)Nc1[c]ccc(C2CC2)c1 + [H]; 4.936